**Bond strengths, calculated (isolated molecules, 298.15 K, ±2 kJ/mol)**

**C[Si](C)(C)CC(=O)Cc1ccc(Cl)cc1**

| bond | radicals formed | bond dissociation enthalpy (kJ/mol) |
| --- | --- | --- |
| C-Si | methyl radical ([CH3]) + C[Si](C)CC(=O)Cc1ccc(Cl)cc1 | 388 |
| C-Si | C[Si](C)C + [CH2]C(=O)Cc1ccc(Cl)cc1 | 371 |
| C-C | [CH2][Si](C)(C)C + O=[C]Cc1ccc(Cl)cc1 | 359 |
| C-C | C[Si](C)(C)C[C]=O + [CH2]c1ccc(Cl)cc1 | 297 |
| C-C | [CH2]C(=O)C[Si](C)(C)C + Clc1cc[c]cc1 | 411 |
| C-Cl | C[Si](C)(C)CC(=O)Cc1cc[c]cc1 + chlorine atom ([Cl]) | 406 |
| C-H | [CH2][Si](C)(C)CC(=O)Cc1ccc(Cl)cc1 + hydrogen atom ([H]) | 424 |
| C-H | C[Si](C)(C)[CH]C(=O)Cc1ccc(Cl)cc1 + hydrogen atom ([H]) | 397 |
| C-H | C[Si](C)(C)CC(=O)[CH]c1ccc(Cl)cc1 + hydrogen atom ([H]) | 350 |
| C-H | C[Si](C)(C)CC(=O)Cc1[c]cc(Cl)cc1 + hydrogen atom ([H]) | 472 |
| C-H | C[Si](C)(C)CC(=O)Cc1c[c]c(Cl)cc1 + hydrogen atom ([H]) | 479 |

**CC(=O)Oc1ccoc1**

| bond | radicals formed | bond dissociation enthalpy (kJ/mol) |
| --- | --- | --- |
| C-C | methyl radical ([CH3]) + O=[C]Oc1ccoc1 | 400 |
| C-O | acetyl radical (C[C]=O) + [O]c1ccoc1 | 303 |
| C-O | CC([O])=O + [c]1ccoc1 | 437 |
| C-H | [CH2]C(=O)Oc1ccoc1 + hydrogen atom ([H]) | 411 |
| C-H | CC(=O)Oc1[c]coc1 + hydrogen atom ([H]) | 507 |
| C-H | CC(=O)Oc1c[c]oc1 + hydrogen atom ([H]) | 501 |
| C-H | CC(=O)Oc1[c]occ1 + hydrogen atom ([H]) | 507 |

**COc1cccc(C=CCC2CC2)c1**

| bond | radicals formed | bond dissociation enthalpy (kJ/mol) |
| --- | --- | --- |
| C-O | methyl radical ([CH3]) + [O]c1cccc(C=CCC2CC2)c1 | 270 |
| C-O | methoxy radical (C[O]) + [c]1cccc(C=CCC2CC2)c1 | 425 |
| C-C | COc1c[c]ccc1 + [CH]=CCC1CC1 | 487 |
| C-C | [CH]=Cc1cccc(OC)c1 + [CH2]C1CC1 | 410 |
| C-C | [CH2]C=Cc1cccc(OC)c1 + [CH]1CC1 | 332 |
| C-H | [CH2]Oc1cccc(C=CCC2CC2)c1 + hydrogen atom ([H]) | 408 |
| C-H | COc1[c]ccc(C=CCC2CC2)c1 + hydrogen atom ([H]) | 472 |
| C-H | COc1c[c]cc(C=CCC2CC2)c1 + hydrogen atom ([H]) | 470 |
| C-H | COc1cc[c]c(C=CCC2CC2)c1 + hydrogen atom ([H]) | 473 |
| C-H | COc1cccc([C]=CCC2CC2)c1 + hydrogen atom ([H]) | 435 |
| C-H | COc1cccc(C=[C]CC2CC2)c1 + hydrogen atom ([H]) | 453 |
| C-H | COc1cccc(C=C[CH]C2CC2)c1 + hydrogen atom ([H]) | 331 |
| C-H | COc1cccc(C=CC[C]2CC2)c1 + hydrogen atom ([H]) | 446 |
| C-H | COc1cccc(C=CCC2[CH]C2)c1 + hydrogen atom ([H]) | 455 |
| C-H | COc1[c]c(C=CCC2CC2)ccc1 + hydrogen atom ([H]) | 468 |

**CC(C)(C)C1=CC(=O)C=CC1=O**

| bond | radicals formed | bond dissociation enthalpy (kJ/mol) |
| --- | --- | --- |
| C-C | methyl radical ([CH3]) + C[C](C)C1=CC(=O)C=CC1=O | 299 |
| C-C | tert-butyl radical (C[C](C)C) + O=C1[C]=CC(=O)C=C1 | 419 |
| C-H | [CH2]C(C)(C)C1=CC(=O)C=CC1=O + hydrogen atom ([H]) | 430 |
| C-H | CC(C)(C)C1=[C]C(=O)C=CC1=O + hydrogen atom ([H]) | 467 |
| C-H | CC(C)(C)C1=CC(=O)[C]=CC1=O + hydrogen atom ([H]) | 473 |
| C-H | CC(C)(C)C1=CC(=O)C=[C]C1=O + hydrogen atom ([H]) | 472 |

**C(Oc1ccccc1)=C(c1ccccc1)C1CC1**

| bond | radicals formed | bond dissociation enthalpy (kJ/mol) |
| --- | --- | --- |
| C-O | [CH]=C(c1ccccc1)C1CC1 + phenoxy radical ([O]c1ccccc1) | 331 |
| C-O | [O]C=C(c1ccccc1)C1CC1 + phenyl radical ([c]1ccccc1) | 295 |
| C-C | [C](=COc1ccccc1)C1CC1 + phenyl radical ([c]1ccccc1) | 477 |
| C-C | [C](=COc1ccccc1)c1ccccc1 + [CH]1CC1 | 435 |
| C-H | [C](Oc1ccccc1)=C(c1ccccc1)C1CC1 + hydrogen atom ([H]) | 450 |
| C-H | [c]1ccccc1OC=C(c1ccccc1)C1CC1 + hydrogen atom ([H]) | 473 |
| C-H | [c]1cccc(OC=C(c2ccccc2)C2CC2)c1 + hydrogen atom ([H]) | 471 |
| C-H | [c]1ccc(OC=C(c2ccccc2)C2CC2)cc1 + hydrogen atom ([H]) | 475 |
| C-H | [c]1ccccc1C(=COc1ccccc1)C1CC1 + hydrogen atom ([H]) | 466 |
| C-H | [c]1cccc(C(=COc2ccccc2)C2CC2)c1 + hydrogen atom ([H]) | 470 |
| C-H | [c]1ccc(C(=COc2ccccc2)C2CC2)cc1 + hydrogen atom ([H]) | 471 |
| C-H | C(Oc1ccccc1)=C([C]1CC1)c1ccccc1 + hydrogen atom ([H]) | 394 |
| C-H | [CH]1CC1C(=COc1ccccc1)c1ccccc1 + hydrogen atom ([H]) | 451 |

**O=C(S)CC(F)(F)F**

| bond | radicals formed | bond dissociation enthalpy (kJ/mol) |
| --- | --- | --- |
| C-S | O=[C]CC(F)(F)F + sulfanyl radical ([SH]) | 307 |
| C-C | O=[C]S + [CH2]C(F)(F)F | 331 |
| C-C | [CH2]C(=O)S + F[C](F)F | 381 |
| C-F | O=C(S)C[C](F)F + fluorine atom ([F]) | 527 |
| S-H | O=C([S])CC(F)(F)F + hydrogen atom ([H]) | 372 |
| C-H | O=C(S)[CH]C(F)(F)F + hydrogen atom ([H]) | 413 |

**C=C(C)COC=C[SiH3]**

| bond | radicals formed | bond dissociation enthalpy (kJ/mol) |
| --- | --- | --- |
| C-C | C=[C]COC=C[SiH3] + methyl radical ([CH3]) | 423 |
| C-C | C=[C]C + [CH2]OC=C[SiH3] | 407 |
| C-O | [CH2]C(=C)C + [O]C=C[SiH3] | 223 |
| C-O | C=C(C)C[O] + [CH]=C[SiH3] | 421 |
| C-Si | [CH]=COCC(=C)C + [SiH3] | 427 |
| C-H | [CH]=C(C)COC=C[SiH3] + hydrogen atom ([H]) | 470 |
| C-H | [CH2]C(=C)COC=C[SiH3] + hydrogen atom ([H]) | 373 |
| C-H | C=C(C)[CH]OC=C[SiH3] + hydrogen atom ([H]) | 356 |
| C-H | C=C(C)CO[C]=C[SiH3] + hydrogen atom ([H]) | 452 |
| C-H | C=C(C)COC=[C][SiH3] + hydrogen atom ([H]) | 442 |
| Si-H | C=C(C)COC=C[SiH2] + hydrogen atom ([H]) | 379 |

**C=Cc1oc(C(=O)OC)cc1O**

| bond | radicals formed | bond dissociation enthalpy (kJ/mol) |
| --- | --- | --- |
| C-C | vinyl radical ([CH]=C) + COC(=O)c1cc(O)[c]o1 | 536 |
| C-C | C=Cc1o[c]cc1O + CO[C]=O | 476 |
| C-O | C=Cc1oc([C]=O)cc1O + methoxy radical (C[O]) | 418 |
| C-O | C=Cc1oc(C([O])=O)cc1O + methyl radical ([CH3]) | 372 |
| C-O | C=Cc1[c]cc(C(=O)OC)o1 + hydroxyl radical ([OH]) | 477 |
| C-H | [CH]=Cc1oc(C(=O)OC)cc1O + hydrogen atom ([H]) | 462 |
| C-H | C=[C]c1oc(C(=O)OC)cc1O + hydrogen atom ([H]) | 423 |
| C-H | [CH2]OC(=O)c1cc(O)c(C=C)o1 + hydrogen atom ([H]) | 415 |
| C-H | C=Cc1oc(C(=O)OC)[c]c1O + hydrogen atom ([H]) | 507 |
| O-H | C=Cc1oc(C(=O)OC)cc1[O] + hydrogen atom ([H]) | 324 |